Computed isomers of C9H13N3O (gas phase, 298.15 K, machine-learned potential, ±0.6 kcal/mol)

{"isomer": "CC(C)(C)c1nccc(/C=N/O)n1", "enthalpy_above_the_lowest_of_these_kcal_per_mol": 46.3}
{"isomer": "NCNC(=O)Cc1ccc(N)cc1", "enthalpy_above_the_lowest_of_these_kcal_per_mol": 0.0}
{"isomer": "N=C(CN)OCc1ccc(N)cc1", "enthalpy_above_the_lowest_of_these_kcal_per_mol": 20.4}
{"isomer": "c1cnnc(N[C@H]2CCCCO2)c1", "enthalpy_above_the_lowest_of_these_kcal_per_mol": 41.4}